Computed electron affinities of radicals (gas phase, 298.15 K, ±2 kJ/mol)

radical: anion, electron affinity (kJ/mol)
- N#C[C]1CCCC(c2ccccc2)N1: N#C[C-]1CCCC(c2ccccc2)N1, 97.7
- CCCC[C](CC)S(C)(=O)=O: CCCC[C-](CC)S(C)(=O)=O, 168.5
- N#C[C]1COC(S)C1: N#C[C-]1COC(S)C1, 177.8
- N#CC1CCCC(c2ccccc2)[N]1: N#CC1CCCC(c2ccccc2)[N-]1, 178.6
- CC(=O)[CH]C=Cc1cccc(C2CC2)c1: CC(=O)[CH-]C=Cc1cccc(C2CC2)c1, 191.5
- [CH2]S(=O)(=O)C(CC)CCCC: [CH2-]S(=O)(=O)C(CC)CCCC, 217.3
- [CH2]C(=O)CC=Cc1cccc(C2CC2)c1: [CH2-]C(=O)CC=Cc1cccc(C2CC2)c1, 219.7
- NCC=NC(=O)[CH]c1cccs1: NCC=NC(=O)[CH-]c1cccs1, 223.0
- N#CC1COC([S])C1: N#CC1COC([S-])C1, 270.0
- COCC=CC(=O)[CH]C(=O)O: COCC=CC(=O)[CH-]C(=O)O, 321.0
- COCC=CC(=O)CC([O])=O: COCC=CC(=O)CC(=O)[O-], 377.0